Calculated positions (Å) and forces (eV/Å, ±0.009), one bond to hydrogen stretched or pressed. Atoms in the order of the SMILES, hydrogens last

molecule,bond,relaxed length (Å),length (Å),"force on H, away from its neighbour (eV/Å)",energy above the relaxed shape (eV)
C=C[C@H](CC#N)S/C=C/C(C)=O,C11–H21,1.09,0.95,6.37,0.37
Nc1ccc(NC(=O)NCF)cc1,N6–H18,1.01,1.10,-3.36,0.19
CC(C)(C)CBCCl,C1–H10,1.09,1.01,3.66,0.15
CC[C@H]1CC[C@H]1[SiH3],C4–H15,1.09,0.96,6.31,0.36
C[S@](=O)/C=C\C#N,C1–H9,1.09,1.42,-4.57,1.00
C#CCCSCCC=C,C4–H14,1.09,1.00,3.67,0.15

C=C[C@H](CC#N)S/C=C/C(C)=O

atom,x (Å),y (Å),z (Å),Fx (eV/Å),Fy (eV/Å),Fz (eV/Å)
C1,0.21,1.98,1.79,0.02,0.01,-0.02
C2,0.25,2.24,0.48,0.00,0.01,0.01
C3,-0.84,1.98,-0.50,0.00,0.01,-0.03
C4,-2.16,1.45,0.08,0.01,-0.02,0.02
C5,-2.05,0.12,0.68,-0.01,0.09,-0.05
N6,-1.96,-0.93,1.16,0.01,-0.08,0.04
S7,-0.24,0.99,-1.91,0.01,0.00,0.01
C8,0.43,-0.40,-1.11,0.00,0.00,0.01
C9,0.83,-1.50,-1.76,0.02,-0.01,0.02
C10,1.40,-2.67,-1.07,-0.06,-0.12,-0.03
C11,1.49,-2.66,0.44,-3.50,-4.54,-1.90
O12,1.78,-3.63,-1.72,0.00,0.03,-0.02
H13,-0.64,1.53,2.27,-0.01,-0.01,0.01
H14,1.06,2.22,2.42,0.00,0.00,0.00
H15,1.15,2.68,0.05,-0.01,-0.01,0.00
H16,-1.08,2.92,-1.00,0.00,-0.01,0.01
H17,-2.51,2.14,0.85,0.00,0.00,0.00
H18,-2.91,1.41,-0.71,0.00,0.00,0.00
H19,0.54,-0.32,-0.03,0.00,0.00,0.00
H20,0.73,-1.60,-2.83,0.00,0.00,-0.02
H21,2.04,-1.94,0.74,3.68,4.80,1.99
H22,0.50,-2.53,0.88,-0.05,-0.09,-0.04
H23,1.91,-3.60,0.77,-0.08,-0.06,-0.03

Nc1ccc(NC(=O)NCF)cc1

atom,x (Å),y (Å),z (Å),Fx (eV/Å),Fy (eV/Å),Fz (eV/Å)
N1,2.32,-2.93,1.44,0.00,0.01,-0.02
C2,1.37,-2.17,0.76,0.03,-0.01,0.00
C3,1.77,-1.17,-0.13,-0.01,0.00,0.00
C4,0.82,-0.38,-0.78,0.02,0.01,-0.01
C5,-0.53,-0.55,-0.52,-0.06,-0.02,-0.04
N6,-1.50,0.26,-1.17,-2.00,-1.36,-2.01
C7,-1.68,1.61,-1.02,-0.07,-0.13,-0.10
O8,-2.49,2.23,-1.68,-0.04,0.06,-0.02
N9,-0.90,2.19,-0.03,0.00,0.01,0.01
C10,-0.79,3.59,0.03,0.01,0.02,0.02
F11,0.27,4.05,-0.76,-0.01,0.00,0.00
C12,-0.93,-1.54,0.38,-0.02,0.00,-0.01
C13,0.01,-2.35,1.00,0.01,-0.01,0.03
H14,1.99,-3.83,1.75,0.00,-0.01,0.01
H15,3.21,-3.00,0.98,-0.01,0.00,0.00
H16,2.82,-1.02,-0.34,0.01,0.00,0.00
H17,1.14,0.37,-1.49,0.00,-0.01,0.00
H18,-2.21,-0.20,-1.88,2.14,1.46,2.14
H19,-0.20,1.63,0.41,0.02,-0.01,0.01
H20,-0.56,3.90,1.05,0.00,-0.01,-0.02
H21,-1.70,4.04,-0.35,0.01,0.00,0.00
H22,-1.98,-1.67,0.59,0.00,0.00,0.00
H23,-0.31,-3.11,1.70,0.00,0.01,-0.01

CC(C)(C)CBCCl

atom,x (Å),y (Å),z (Å),Fx (eV/Å),Fy (eV/Å),Fz (eV/Å)
C1,1.42,1.68,0.51,-0.20,0.37,-3.41
C2,0.22,0.91,-0.03,0.01,0.04,-0.10
C3,-1.06,1.45,0.61,-0.01,-0.01,-0.02
C4,0.15,1.10,-1.55,-0.02,-0.01,-0.01
C5,0.38,-0.58,0.30,-0.01,-0.01,0.01
B6,-0.71,-1.58,-0.14,0.01,-0.01,0.01
C7,-0.63,-3.12,0.17,0.01,0.01,0.01
Cl8,0.82,-3.67,1.07,-0.01,0.01,-0.01
H9,1.33,2.75,0.29,-0.01,0.01,-0.07
H10,1.49,1.57,1.51,0.24,-0.40,3.63
H11,2.35,1.32,0.07,-0.02,0.01,-0.07
H12,-1.17,2.52,0.41,0.00,0.00,-0.01
H13,-1.03,1.31,1.70,0.00,0.00,0.03
H14,-1.94,0.94,0.23,0.01,0.00,0.01
H15,0.05,2.15,-1.80,0.00,-0.01,0.01
H16,-0.72,0.58,-1.97,0.00,0.00,-0.01
H17,1.05,0.71,-2.03,-0.01,0.01,0.01
H18,0.51,-0.71,1.39,0.00,-0.01,0.00
H19,1.34,-0.95,-0.10,0.01,0.00,-0.01
H20,-1.69,-1.27,-0.74,0.00,0.00,0.00
H21,-1.50,-3.43,0.75,0.00,0.00,0.01
H22,-0.67,-3.69,-0.76,0.00,-0.01,-0.02

CC[C@H]1CC[C@H]1[SiH3]

atom,x (Å),y (Å),z (Å),Fx (eV/Å),Fy (eV/Å),Fz (eV/Å)
C1,1.33,0.92,-1.90,-0.02,0.00,-0.03
C2,0.35,-0.18,-1.53,0.01,-0.04,0.01
C3,-0.65,0.26,-0.49,-0.07,0.13,-0.01
C4,-1.69,-0.75,0.05,-2.32,5.54,-0.08
C5,-1.57,-0.08,1.43,-0.05,0.06,-0.02
C6,-0.20,0.51,0.98,0.01,0.00,0.00
Si7,1.23,-0.51,1.63,-0.01,0.01,0.00
H8,2.05,0.59,-2.64,-0.01,0.01,0.01
H9,1.88,1.27,-1.03,0.01,0.00,0.01
H10,0.80,1.78,-2.32,0.01,-0.01,0.01
H11,-0.20,-0.51,-2.43,0.00,0.00,0.00
H12,0.89,-1.06,-1.17,0.00,0.02,-0.01
H13,-1.17,1.15,-0.84,0.03,0.00,0.00
H14,-2.67,-0.78,-0.43,-0.04,0.11,-0.01
H15,-1.32,-1.64,0.06,2.43,-5.82,0.10
H16,-1.59,-0.73,2.31,0.00,0.00,0.00
H17,-2.32,0.70,1.57,0.01,0.00,0.02
H18,-0.03,1.56,1.25,0.01,0.00,0.00
H19,2.52,-0.13,1.02,0.00,0.00,0.00
H20,1.32,-0.31,3.09,0.00,0.00,0.00
H21,1.00,-1.95,1.38,0.00,0.00,-0.01

C[S@](=O)/C=C\C#N

atom,x (Å),y (Å),z (Å),Fx (eV/Å),Fy (eV/Å),Fz (eV/Å)
C1,0.31,-1.63,0.35,0.69,1.87,3.24
S2,-0.97,-0.73,-0.55,0.00,0.16,0.20
O3,-1.15,-1.40,-1.85,0.09,-0.04,0.03
C4,0.04,0.71,-0.88,-0.01,-0.03,0.00
C5,0.18,1.74,-0.04,-0.01,0.01,0.00
C6,-0.41,1.73,1.27,0.00,0.01,0.00
N7,-0.87,1.73,2.33,0.01,0.00,0.00
H8,1.20,-1.71,-0.28,0.11,0.11,0.18
H9,0.59,-0.95,1.56,-0.90,-2.20,-3.90
H10,-0.10,-2.62,0.55,0.03,0.09,0.25
H11,0.48,0.70,-1.87,0.00,0.01,0.00
H12,0.77,2.60,-0.30,0.00,0.01,-0.01

C#CCCSCCC=C

atom,x (Å),y (Å),z (Å),Fx (eV/Å),Fy (eV/Å),Fz (eV/Å)
C1,-0.79,-4.16,-0.47,-0.01,-0.03,0.01
C2,-0.57,-3.05,-0.87,0.00,0.02,0.00
C3,-0.24,-1.70,-1.35,-0.01,0.00,-0.10
C4,1.16,-1.28,-0.92,-0.28,0.01,-3.49
S5,1.67,0.33,-1.55,0.02,0.03,-0.04
C6,0.50,1.43,-0.73,0.00,-0.02,0.01
C7,0.60,1.45,0.79,-0.01,0.02,-0.03
C8,-0.32,2.48,1.38,0.02,0.00,-0.01
C9,-1.35,2.20,2.18,-0.02,-0.02,0.00
H10,-1.01,-5.14,-0.12,0.00,0.01,0.00
H11,-0.32,-1.66,-2.43,-0.01,0.00,0.01
H12,-0.98,-1.00,-0.95,0.00,0.00,0.01
H13,1.89,-1.98,-1.32,-0.02,0.01,-0.07
H14,1.24,-1.31,0.08,0.30,-0.04,3.66
H15,-0.52,1.19,-1.04,0.00,0.00,0.00
H16,0.73,2.41,-1.14,0.00,0.01,0.00
H17,1.63,1.66,1.06,0.00,0.00,0.00
H18,0.35,0.47,1.20,0.00,-0.01,0.00
H19,-0.12,3.51,1.10,0.00,-0.01,0.00
H20,-1.57,1.18,2.47,0.00,0.00,0.00
H21,-1.99,2.98,2.56,0.00,0.01,0.01